## Calculated heats of reaction (isolated molecules, 298.15 K, ±0.4 to 1.1 kcal/mol)

reaction,ΔH (kcal/mol),Gibbs energy of reaction (kcal/mol)
OC(CF)Cc1ccccc1 + chlorine (ClCl) ⇌ OC(CF)Cc1cccc(Cl)c1 + hydrogen chloride (Cl),-29.3,-28.7
CC(=O)N1CCCC1OCc1ccccc1C(=O)O + nitric acid (O[N+](=O)[O-]) ⇌ CC(=O)N1CCCC1OCc1c(C(=O)O)cccc1[N+](=O)[O-] + water (O),-26.7,-24.6
CC(=O)OCC(C)(C)N + water (O) ⇌ acetic acid (CC(=O)O) + CC(C)(N)CO,2.3,1.5
CS(=O)(=O)C(O)C(=O)OC[N+](=O)[O-] + methane (C) ⇌ CC(=O)OC[N+](=O)[O-] + CS(=O)(=O)CO,-1.6,-4.7
S=CCC1CC1 + hydrogen ([H][H]) ⇌ CC(C)CC=S,-38.1,-30.1
CC(C)(C)c1ccc2cc(N)oc2c1 + methane (C) ⇌ isobutane (CC(C)C) + Cc1ccc2cc(N)oc2c1,3.2,0.3